Reaction enthalpies from bond strengths, calculated (isolated molecules, 298.15 K, bond dissociation enthalpies in kcal/mol, ±0.5 kcal/mol):

CC(C)(C)CC=CC=O + bromine (BrBr) -> O=CBr + CC(C)(C)CC=CBr; broken C-C in CC(C)(C)CC=CC=O 98.4, Br-Br in bromine (BrBr) 46.0; formed C-Br in O=CBr 67.7, C-Br in CC(C)(C)CC=CBr 81.5; ΔH 144.4 - 149.2 = -4.8 kcal/mol